# Calculated conformers (gas phase, atoms numbered as in the SMILES, hydrogens last, ±0.1 kcal/mol)

## CC(=O)O/C=C\OCc1ccc(Cl)cc1

{"conformer": "1", "shape": "C1-C2-O4-C5 -178°; C2-O4-C5-C6 -179°; C5-C6-O7-C8 167°; C6-O7-C8-C9 -69°; O7-C8-C9-C10 -32°", "delta_e_kcal_per_mol": 0.00}
{"conformer": "2", "shape": "C1-C2-O4-C5 -174°; C2-O4-C5-C6 155°; C5-C6-O7-C8 10°; C6-O7-C8-C9 -80°; O7-C8-C9-C10 174°", "delta_e_kcal_per_mol": 0.00}
{"conformer": "3", "shape": "C1-C2-O4-C5 -178°; C2-O4-C5-C6 162°; C5-C6-O7-C8 -1°; C6-O7-C8-C9 -73°; O7-C8-C9-C10 -17°", "delta_e_kcal_per_mol": 0.02}
{"conformer": "4", "shape": "C1-C2-O4-C5 179°; C2-O4-C5-C6 -179°; C5-C6-O7-C8 -166°; C6-O7-C8-C9 68°; O7-C8-C9-C10 -136°", "delta_e_kcal_per_mol": 0.08}
{"conformer": "5", "shape": "C1-C2-O4-C5 -179°; C2-O4-C5-C6 178°; C5-C6-O7-C8 -178°; C6-O7-C8-C9 -66°; O7-C8-C9-C10 -38°", "delta_e_kcal_per_mol": 0.10}

## CC(=O)O/C=C\OCc1ccc(N)cc1

{"conformer": "1", "shape": "C1-C2-O4-C5 180°; C2-O4-C5-C6 180°; C5-C6-O7-C8 -177°; C6-O7-C8-C9 -64°; O7-C8-C9-C10 -56°", "delta_e_kcal_per_mol": 0.00}
{"conformer": "2", "shape": "C1-C2-O4-C5 179°; C2-O4-C5-C6 178°; C5-C6-O7-C8 -169°; C6-O7-C8-C9 -64°; O7-C8-C9-C10 -51°", "delta_e_kcal_per_mol": 0.09}
{"conformer": "3", "shape": "C1-C2-O4-C5 -175°; C2-O4-C5-C6 157°; C5-C6-O7-C8 5°; C6-O7-C8-C9 -77°; O7-C8-C9-C10 -10°", "delta_e_kcal_per_mol": 0.45}
{"conformer": "4", "shape": "C1-C2-O4-C5 -179°; C2-O4-C5-C6 177°; C5-C6-O7-C8 -170°; C6-O7-C8-C9 -175°; O7-C8-C9-C10 -112°", "delta_e_kcal_per_mol": 0.92}
{"conformer": "5", "shape": "C1-C2-O4-C5 180°; C2-O4-C5-C6 177°; C5-C6-O7-C8 -166°; C6-O7-C8-C9 179°; O7-C8-C9-C10 135°", "delta_e_kcal_per_mol": 1.10}

## CC(=O)OCO/C=C\C(C)(C)C

{"conformer": "1", "shape": "C1-C2-O4-C5 173°; C2-O4-C5-O6 -78°; O4-C5-O6-C7 -68°; C5-O6-C7-C8 156°; C7-C8-C9-C10 -57°", "delta_e_kcal_per_mol": 0.00}
{"conformer": "2", "shape": "C1-C2-O4-C5 175°; C2-O4-C5-O6 -77°; O4-C5-O6-C7 -67°; C5-O6-C7-C8 157°; C7-C8-C9-C10 125°", "delta_e_kcal_per_mol": 1.08}
{"conformer": "3", "shape": "C1-C2-O4-C5 176°; C2-O4-C5-O6 -100°; O4-C5-O6-C7 79°; C5-O6-C7-C8 -161°; C7-C8-C9-C10 124°", "delta_e_kcal_per_mol": 1.08}
{"conformer": "4", "shape": "C1-C2-O4-C5 174°; C2-O4-C5-O6 -79°; O4-C5-O6-C7 -69°; C5-O6-C7-C8 159°; C7-C8-C9-C10 -116°", "delta_e_kcal_per_mol": 1.11}
{"conformer": "5", "shape": "C1-C2-O4-C5 -175°; C2-O4-C5-O6 79°; O4-C5-O6-C7 68°; C5-O6-C7-C8 -165°; C7-C8-C9-C10 121°", "delta_e_kcal_per_mol": 1.11}